## Calculated vibrations of CC(C)c1nc2ccnc(Cl)c2o1, C9H9ClN2O (isolated molecules, harmonic)

Vibrational wavenumbers, cm⁻¹: 28, 83, 116, 146, 210, 225, 229, 265, 288, 294, 410, 414, 433, 531, 547, 580, 628, 641, 723, 766, 784, 848, 874, 901, 943, 950, 978, 982, 998, 1072, 1073, 1138, 1186, 1216, 1237, 1302, 1312, 1328, 1348, 1349, 1406, 1426, 1461, 1477, 1497, 1499, 1511, 1519, 1613, 1640, 1655, 3044, 3045, 3086, 3126, 3127, 3128, 3132, 3196, 3228
Zero-point energy: 4.599 eV
Entropy at 298.15 K (vibrations below 60 cm^-1 counted as 60): 440.8 J/(mol K)
Rotational constants (GHz): 1.189, 0.502, 0.382